Geometry, computed (gas phase, Å, at the energy minimum):

O=CC[C@H](CCC(=O)O)Oc1ccccc1, C12H14O4

Rotational constants (GHz): 0.707, 0.282, 0.219

30
O=CC[C@H](CCC(=O)O)Oc1ccccc1
O 2.501 -0.292 2.486
C 1.508 0.269 2.885
C 0.347 0.652 2.012
C 0.582 0.383 0.534
C 1.448 1.453 -0.097
C 1.779 1.140 -1.544
C 2.588 2.227 -2.189
O 2.931 3.256 -1.667
O 2.902 1.923 -3.466
O -0.659 0.401 -0.170
C -1.479 -0.684 -0.075
C -2.696 -0.572 -0.749
C -3.599 -1.621 -0.730
C -3.307 -2.795 -0.038
C -2.097 -2.900 0.631
C -1.177 -1.852 0.622
H 1.403 0.521 3.954
H 0.118 1.708 2.178
H -0.524 0.098 2.375
H 1.063 -0.589 0.407
H 2.366 1.544 0.482
H 0.929 2.410 -0.035
H 0.870 1.006 -2.132
H 2.341 0.209 -1.632
H 3.416 2.668 -3.801
H -2.908 0.344 -1.282
H -4.537 -1.523 -1.259
H -4.013 -3.612 -0.023
H -1.854 -3.804 1.172
H -0.243 -1.969 1.150

Cc1cc2nc(C(N)=O)c(N)nc2cc1S, C10H10N4OS

Rotational constants (GHz): 1.231, 0.250, 0.208

26
Cc1cc2nc(C(N)=O)c(N)nc2cc1S
C -0.237 3.488 1.972
C -0.160 2.048 1.560
C -0.078 1.687 0.240
C -0.008 0.331 -0.149
N 0.077 0.007 -1.463
C 0.139 -1.261 -1.785
C 0.229 -1.581 -3.248
N 0.264 -0.501 -4.049
O 0.269 -2.732 -3.671
C 0.122 -2.299 -0.780
N 0.193 -3.597 -1.129
N 0.042 -1.997 0.503
C -0.023 -0.685 0.832
C -0.108 -0.314 2.190
C -0.174 1.013 2.545
S -0.278 1.525 4.228
H -1.156 3.690 2.523
H 0.597 3.755 2.624
H -0.211 4.136 1.100
H -0.067 2.440 -0.537
H 0.312 -0.639 -5.040
H 0.217 0.414 -3.638
H 0.175 -4.280 -0.396
H 0.238 -3.836 -2.106
H -0.118 -1.103 2.930
H -0.255 0.293 4.746

O=C(CCc1ccccc1)OCCl, C10H11ClO2

Rotational constants (GHz): 1.629, 0.307, 0.292

24
O=C(CCc1ccccc1)OCCl
O -1.983 -1.089 -0.478
C -1.866 0.104 -0.499
C -0.944 0.888 -1.389
C 0.286 0.080 -1.798
C 1.214 -0.163 -0.637
C 2.111 0.828 -0.236
C 2.945 0.634 0.859
C 2.891 -0.560 1.571
C 2.002 -1.554 1.179
C 1.169 -1.357 0.082
O -2.596 0.938 0.294
C -3.549 0.308 1.109
Cl -5.065 0.023 0.224
H -0.665 1.810 -0.881
H -1.531 1.169 -2.266
H -0.037 -0.868 -2.224
H 0.813 0.630 -2.579
H 2.162 1.757 -0.791
H 3.637 1.411 1.154
H 3.538 -0.714 2.423
H 1.957 -2.486 1.726
H 0.470 -2.126 -0.215
H -3.768 0.992 1.918
H -3.193 -0.655 1.454

CC(=O)[C@H]1C[C@H]([N+](=O)[O-])C[C@@H](/C=N/O)O1, C8H12N2O5

Rotational constants (GHz): 0.644, 0.476, 0.300

27
CC(=O)[C@H]1C[C@H]([N+](=O)[O-])C[C@@H](/C=N/O)O1
C -1.046 0.236 -3.257
C 0.127 -0.483 -2.656
O 1.037 -0.926 -3.318
C 0.117 -0.676 -1.145
C 1.517 -0.899 -0.597
C 1.549 -0.888 0.920
N 1.022 -2.180 1.510
O 0.473 -2.987 0.773
O 1.175 -2.323 2.711
C 0.738 0.264 1.503
C -0.628 0.335 0.845
C -1.457 1.494 1.291
N -1.055 2.227 2.249
O -1.980 3.235 2.522
O -0.496 0.468 -0.567
H -1.042 1.275 -2.929
H -1.978 -0.202 -2.901
H -0.986 0.181 -4.339
H -0.503 -1.558 -0.941
H 1.928 -1.822 -0.996
H 2.154 -0.080 -0.937
H 2.570 -0.847 1.293
H 0.650 0.157 2.582
H 1.268 1.194 1.300
H -1.190 -0.589 1.052
H -2.398 1.687 0.782
H -1.568 3.709 3.248

CC(=O)[C@H]1C[C@@H]([N+](=O)[O-])C[C@H](/C=N\O)O1, C8H12N2O5

Rotational constants (GHz): 0.619, 0.502, 0.309

27
CC(=O)[C@H]1C[C@@H]([N+](=O)[O-])C[C@H](/C=N\O)O1
C 2.374 -0.246 -2.634
C 1.903 -1.169 -1.549
O 2.416 -2.240 -1.321
C 0.692 -0.737 -0.726
C 0.835 -1.146 0.732
C -0.395 -0.661 1.477
N -0.265 -0.986 2.937
O -1.104 -1.726 3.426
O 0.673 -0.487 3.537
C -0.552 0.839 1.309
C -0.594 1.196 -0.177
C -1.876 0.793 -0.858
N -3.010 1.357 -0.706
O -2.928 2.398 0.230
O 0.526 0.663 -0.874
H 2.732 0.683 -2.192
H 3.166 -0.731 -3.195
H 1.545 0.021 -3.287
H -0.168 -1.267 -1.162
H 0.944 -2.227 0.793
H 1.723 -0.679 1.157
H -1.288 -1.197 1.160
H 0.308 1.332 1.762
H -1.459 1.200 1.791
H -0.501 2.277 -0.271
H -1.877 -0.009 -1.585
H -3.821 2.750 0.225

C=C[C@H](S)OC(=O)CCC, C7H12O2S

Rotational constants (GHz): 1.994, 0.596, 0.508

22
C=C[C@H](S)OC(=O)CCC
C -1.114 2.543 2.282
C -0.925 1.336 2.810
C -0.230 0.206 2.125
S 1.249 -0.221 3.091
O 0.091 0.598 0.792
C 0.417 -0.409 -0.046
O 0.391 -1.570 0.274
C 0.844 0.124 -1.386
C 0.849 -0.939 -2.472
C -0.553 -1.398 -2.846
H -0.765 2.783 1.290
H -1.626 3.310 2.843
H -1.272 1.106 3.809
H -0.859 -0.681 2.088
H 1.406 -1.430 2.540
H 1.843 0.541 -1.237
H 0.197 0.963 -1.645
H 1.350 -0.529 -3.350
H 1.440 -1.789 -2.132
H -0.521 -2.152 -3.631
H -1.061 -1.832 -1.987
H -1.151 -0.561 -3.210